**Enthalpies of homolysis of CCC(C)(C)OC (calculated, gas phase, 298.15 K, machine-learned potential, ±0.4 kcal/mol)**

bond: radicals formed; enthalpy of homolysis (kcal/mol)
- C-C: methyl radical, [CH3] + [CH2]C(C)(C)OC; 89.6
- C-C: ethyl radical, [CH2]C + CO[C](C)C; 84.0
- C-C: CC[C](C)OC + methyl radical, [CH3]; 85.5
- C-O: CC[C](C)C + methoxy radical, C[O]; 85.3
- C-O: CCC(C)(C)[O] + methyl radical, [CH3]; 82.6
- C-H: [CH2]CC(C)(C)OC + hydrogen atom, [H]; 100.8
- C-H: C[CH]C(C)(C)OC + hydrogen atom, [H]; 98.2
- C-H: [CH2]C(C)(CC)OC + hydrogen atom, [H]; 102.0
- C-H: [CH2]OC(C)(C)CC + hydrogen atom, [H]; 95.1